Calculated conformers (isolated molecules, atoms numbered as in the SMILES, hydrogens last, ±0.4 kJ/mol):

O=[N+]([O-])OC[C@@H](O)Cc1ccccc1:

conformer,shape,energy above the lowest (kJ/mol)
1,O1-N2-O4-C5 0°; N2-O4-C5-C6 178°; O4-C5-C6-O7 -67°; C5-C6-O7-H18 64°; C5-C6-C8-C9 55°,0.00
2,O1-N2-O4-C5 0°; N2-O4-C5-C6 -180°; O4-C5-C6-O7 173°; C5-C6-O7-H18 175°; C5-C6-C8-C9 -179°,1.36
3,O1-N2-O4-C5 5°; N2-O4-C5-C6 83°; O4-C5-C6-O7 58°; C5-C6-O7-H18 -55°; C5-C6-C8-C9 63°,1.55
4,O1-N2-O4-C5 -178°; N2-O4-C5-C6 80°; O4-C5-C6-O7 69°; C5-C6-O7-H18 -180°; C5-C6-C8-C9 -178°,2.10
5,O1-N2-O4-C5 8°; N2-O4-C5-C6 89°; O4-C5-C6-O7 -61°; C5-C6-O7-H18 -46°; C5-C6-C8-C9 61°,3.42

OC(CC(F)(F)F)CC(F)(F)F:

conformer,shape,energy above the lowest (kJ/mol)
1,H13-O1-C2-C3 58°; O1-C2-C3-C4 -74°; C2-C3-C4-F5 57°; O1-C2-C8-C9 165°; C2-C8-C9-F10 -172°,0.00
2,H13-O1-C2-C3 64°; O1-C2-C3-C4 -74°; C2-C3-C4-F5 58°; O1-C2-C8-C9 69°; C2-C8-C9-F10 171°,3.48
3,H13-O1-C2-C3 -57°; O1-C2-C3-C4 76°; C2-C3-C4-F5 -177°; O1-C2-C8-C9 71°; C2-C8-C9-F10 -56°,6.01
4,H13-O1-C2-C3 -75°; O1-C2-C3-C4 -163°; C2-C3-C4-F5 174°; O1-C2-C8-C9 -69°; C2-C8-C9-F10 170°,6.43
5,H13-O1-C2-C3 162°; O1-C2-C3-C4 -71°; C2-C3-C4-F5 -53°; O1-C2-C8-C9 168°; C2-C8-C9-F10 68°,9.23

OC(CCc1ccccc1)CCc1ccccc1:

conformer,shape,energy above the lowest (kJ/mol)
1,H19-O1-C2-C3 -179°; O1-C2-C3-C4 -56°; C2-C3-C4-C5 -61°; C3-C4-C5-C6 -81°; O1-C2-C11-C12 80°,0.00
2,H19-O1-C2-C3 -60°; O1-C2-C3-C4 -178°; C2-C3-C4-C5 50°; C3-C4-C5-C6 52°; O1-C2-C11-C12 57°,5.02
3,H19-O1-C2-C3 -49°; O1-C2-C3-C4 176°; C2-C3-C4-C5 -175°; C3-C4-C5-C6 101°; O1-C2-C11-C12 59°,5.76
4,H19-O1-C2-C3 173°; O1-C2-C3-C4 -64°; C2-C3-C4-C5 -61°; C3-C4-C5-C6 -74°; O1-C2-C11-C12 -63°,6.40
5,H19-O1-C2-C3 63°; O1-C2-C3-C4 -62°; C2-C3-C4-C5 -178°; C3-C4-C5-C6 92°; O1-C2-C11-C12 62°,7.12